Enthalpies of homolysis of O=C(O)CNC(=O)CF (computed, isolated molecules, 298.15 K, ±2 kJ/mol)

bond  radicals formed                          enthalpy of homolysis (kJ/mol)
C-O   O=[C]CNC(=O)CF + hydroxyl radical, [OH]  462
C-C   O=[C]O + [CH2]NC(=O)CF                   359
C-N   [CH2]C(=O)O + [NH]C(=O)CF                401
C-N   [NH]CC(=O)O + O=[C]CF                    419
C-C   O=[C]NCC(=O)O + [CH2]F                   375
C-F   [CH2]C(=O)NCC(=O)O + fluorine atom, [F]  452
O-H   [O]C(=O)CNC(=O)CF + hydrogen atom, [H]   467
C-H   O=C(O)[CH]NC(=O)CF + hydrogen atom, [H]  355
N-H   O=C(O)C[N]C(=O)CF + hydrogen atom, [H]   472
C-H   O=C(O)CNC(=O)[CH]F + hydrogen atom, [H]  399